Bond strengths of NC(O)C(=O)OCCl (computed, gas phase, 298.15 K, some bonds left out, ±0.5 kcal/mol):

bond: radicals formed; bond dissociation enthalpy (kcal/mol)
C-N: amino radical, [NH2] + O=C([CH]O)OCCl; 74.8
C-H: N[C](O)C(=O)OCCl + hydrogen atom, [H]; 76.6
C-O: N[CH]C(=O)OCCl + hydroxyl radical, [OH]; 79.9
C-Cl: [CH2]OC(=O)C(N)O + chlorine atom, [Cl]; 82.2
C-C: N[CH]O + O=[C]OCCl; 88.4
C-O: NC(O)[C]=O + [O]CCl; 97.3
C-H: NC(O)C(=O)O[CH]Cl + hydrogen atom, [H]; 100.3
N-H: [NH]C(O)C(=O)OCCl + hydrogen atom, [H]; 102.9
O-H: NC([O])C(=O)OCCl + hydrogen atom, [H]; 109.1